**Geometry (computed, gas phase, Å, at the energy minimum)**

O=C(O)COc1c[nH]c(Cl)c1, C6H6ClNO3:

17
O=C(O)COc1c[nH]c(Cl)c1 C6H6ClNO3
C -1.5088 2.2083 -0.8197
H 0.8419 -0.9638 1.6610
C 1.9978 -2.3059 0.4801
H 2.4475 -1.2193 -0.9808
H 0.2842 1.8069 -2.0132
H -1.5163 -0.1081 1.4560
O 0.8174 -0.3932 -0.3308
C -0.2218 0.4864 -0.2730
H -2.8931 1.8861 0.7210
C -0.3636 1.5561 -1.1938
N -2.0520 1.5928 0.2619
O 2.8075 -2.0012 -0.5394
C 0.7960 -1.3989 0.6604
H -0.1076 -2.0071 0.5805
Cl -2.2595 3.5772 -1.5016
O 2.1959 -3.2326 1.2113
C -1.2654 0.5162 0.6200

Rotational constants (GHz): 4.096, 0.342, 0.316

C[Si](C)(C)[C@@H]1C[C@@]2(C=O)CC[C@@]2(S(C)(=O)=O)[C@H]1C(N)=O, C13H23NO4SSi:

43
C[Si](C)(C)[C@@H]1C[C@@]2(C=O)CC[C@@]2(S(C)(=O)=O)[C@H]1C(N)=O C13H23NO4SSi
O 3.3498 -1.0731 -0.2329
H 0.9203 2.8479 -0.6071
H -1.0947 -3.3835 1.7170
C -0.0734 3.0562 -0.2052
H -1.9910 1.2023 -3.1916
H 1.1822 -3.4964 0.7824
H 1.6853 -1.7517 -3.4419
C 0.8355 -1.3683 0.4361
H 0.4427 -3.2031 -0.8104
Si -1.3635 1.8865 -0.8989
C -1.2960 1.9239 -2.7615
H -1.5503 2.9156 -3.1396
C 2.5440 0.5344 1.6455
H 1.1202 0.4331 -0.7247
H 2.2985 1.2729 0.8881
H -3.0888 2.3965 0.8086
C 0.3956 -1.0569 -2.0539
C -1.0006 0.1409 -0.2893
C 0.4981 -2.8640 0.2202
C -1.0893 -0.0325 1.2330
H -0.2995 1.6734 -3.1295
H 3.5690 0.6713 1.9844
H 1.8581 0.5769 2.4881
O 2.8224 -2.0199 1.9989
H -3.8175 1.6835 -0.6311
C 0.3929 -0.3820 -0.6815
C -0.8290 -2.6367 0.9707
H -0.3164 4.0853 -0.4757
C 0.1525 -1.4301 2.9686
C -3.0547 2.3811 -0.2819
H -1.7248 -0.5222 -0.7709
N 1.6229 -1.2002 -2.6047
H 2.4445 -1.0867 -2.0292
H -1.6687 -2.4843 0.2971
O 0.1927 -0.5044 3.7448
H 0.4312 -2.4460 3.2912
H -3.3268 3.3762 -0.6367
S 2.5215 -1.0887 0.9486
H -2.1201 -0.1132 1.5802
H -0.0182 3.0097 0.8838
O -0.6286 -1.4331 -2.5949
H -0.6323 0.8006 1.7732
C -0.2955 -1.2909 1.5324

Rotational constants (GHz): 0.414, 0.256, 0.222